Relaxed molecules: calculated positions (Å); atoms in the order of the SMILES, hydrogens last

## OCCc1ccccn1

{"atoms": ["O", "C", "C", "C", "C", "C", "C", "C", "N", "H", "H", "H", "H", "H", "H", "H", "H", "H"],
 "positions": [[-0.856, 2.007, 1.931], [0.057, 2.289, 0.894], [1.028, 1.14, 0.642], [0.373, -0.061, 0.014], [1.022, -0.812, -0.967], [0.385, -1.916, -1.511], [-0.888, -2.242, -1.065], [-1.465, -1.44, -0.091], [-0.858, -0.377, 0.443], [-1.251, 1.156, 1.693], [0.615, 3.173, 1.199], [-0.469, 2.53, -0.037], [1.842, 1.478, -0.001], [1.466, 0.85, 1.601], [2.011, -0.523, -1.295], [0.872, -2.509, -2.273], [-1.425, -3.092, -1.458], [-2.457, -1.654, 0.282]]}

Bonds of each atom but hydrogen, with their lengths:
O1: C2 1.410, H10 0.968
C2: O1 1.410, C3 1.525, H11 1.089, H12 1.096
C3: C2 1.525, C4 1.505, H13 1.091, H14 1.093
C4: C3 1.505, C5 1.396, N9 1.341
C5: C4 1.396, C6 1.386, H15 1.081
C6: C5 1.386, C7 1.388, H16 1.081
C7: C6 1.388, C8 1.387, H17 1.079
C8: C7 1.387, N9 1.336, H18 1.081
N9: C4 1.341, C8 1.336

Angles: O1–C2–C3 113°, C2–C3–C4 113°, C3–C4–C5 121°, C3–C4–N9 117°, C5–C4–N9 122°, C4–C5–C6 119°, C5–C6–C7 119°, C6–C7–C8 118°, C7–C8–N9 123°, C4–N9–C8 118°

## COC(=O)[C@@H]1C[C@H]1SC

{"atoms": ["C", "O", "C", "O", "C", "C", "C", "S", "C", "H", "H", "H", "H", "H", "H", "H", "H", "H", "H"],
 "positions": [[2.915, 0.669, 1.364], [1.859, -0.181, 0.906], [1.198, 0.285, -0.166], [1.46, 1.332, -0.708], [0.116, -0.632, -0.578], [-0.228, -0.674, -2.046], [-1.147, 0.023, -1.107], [-2.706, -0.731, -0.752], [-2.887, -0.217, 0.965], [3.346, 0.162, 2.219], [2.52, 1.64, 1.651], [3.657, 0.805, 0.582], [0.0, -1.536, -0.001], [0.37, -0.051, -2.695], [-0.536, -1.631, -2.437], [-1.125, 1.104, -1.13], [-3.824, -0.631, 1.326], [-2.067, -0.603, 1.568], [-2.924, 0.868, 1.04]]}

Bonds of each atom but hydrogen, with their lengths:
C1: O2 1.431, H10 1.083, H11 1.087, H12 1.087
O2: C1 1.431, C3 1.343
C3: O2 1.343, O4 1.208, C5 1.477
O4: C3 1.208
C5: C3 1.477, C6 1.508, C7 1.518, H13 1.079
C6: C5 1.508, C7 1.487, H14 1.080, H15 1.079
C7: C5 1.518, C6 1.487, S8 1.768, H16 1.081
S8: C7 1.768, C9 1.801
C9: S8 1.801, H17 1.086, H18 1.089, H19 1.088

Angles: C1–O2–C3 114°, O2–C3–O4 124°, O2–C3–C5 112°, O4–C3–C5 125°, C3–C5–C6 117°, C3–C5–C7 116°, C6–C5–C7 59°, C5–C6–C7 61°, C5–C7–C6 60°, C5–C7–S8 119°, C6–C7–S8 118°, C7–S8–C9 99°